Bonds broken and formed (computed, gas phase, 298.15 K, bond dissociation enthalpies in kJ/mol, from a machine-learned potential, ±2 kJ/mol)

C#CCC1CCC(SC)C1 + methane, C → CSC1CCC(C)C1 + propyne, C#CC
Broken: C-C in C#CCC1CCC(SC)C1 318.2, C-H in methane, C 438.0
Formed: C-C in CSC1CCC(C)C1 361.7, C-H in propyne, C#CC 382.9
ΔH = 756.2 - 744.6 = 11.6 kJ/mol